Calculated isomers (isolated molecules, 298.15 K):

**C11H10ClNO (±0.01 eV)**

isomer	ΔH relative to the lowest isomer listed (eV)
CC(=O)/C=C\C=N/c1ccc(Cl)cc1	0.242
CC(=O)/C=C/C=N\c1ccc(Cl)cc1	0.133
CC(=O)/C=C\C=N\c1ccc(Cl)cc1	0.085
CC(=O)/C=C/C=N/c1ccc(Cl)cc1	0.000

**C8H17NO (±0.02 eV)**

isomer	ΔH relative to the lowest isomer listed (eV)
COC[C@H]1N[C@@H]1C(C)(C)C	2.073
CN(CCO)C1CCCC1	1.279
CC(C)[C@H]1C[C@@H](CN)CO1	0.962
CC(C)(C)N1CC[C@H](O)C1	0.951
CC[C@H]1CCC[C@H](OC)N1	0.905
CCC1CCN(CO)CC1	0.831
CCO[C@@H]1CC[C@@H](N)CC1	0.788
C[C@H](CO)[C@H]1CCCCN1	0.710
CC(C)(C)[C@H]1CO[C@H](N)C1	0.683
CCC[C@H](C)CNC(C)=O	0.043
CC(=O)NC[C@H](C)C(C)C	0.005
CCCNC(=O)CC(C)C	0.000

**C13H11BrClFN2O2S (±0.013 eV)**

isomer	ΔH relative to the lowest isomer listed (eV)
CSc1cn[nH]c1C(=O)[C@](Br)(CF)/C(Cl)=C\c1ccco1	0.115
CSc1cn[nH]c1C(=O)[C@](Br)(CF)/C(Cl)=C/c1ccco1	0.000

**C8H12O2 (±0.009 eV)**

isomer	ΔH relative to the lowest isomer listed (eV)
C=C(C)/C=C(/O)C[C@H]1CO1	0.088
C=C(C)/C=C(\O)C[C@H]1CO1	0.000